**Fish of single atoms of K, K14, calculated**

Start (Å):
K 6.04 1.39 -0.12
K 3.16 2.64 0.04
K 0.30 4.02 -0.04
K -1.90 2.57 -0.10
K -4.13 0.59 0.07
K -6.48 -1.35 -0.00
K -8.64 -3.04 0.01
K -8.74 0.01 -0.19
K -8.73 3.03 -0.01
K -6.52 1.50 0.04
K -1.95 -2.58 0.18
K 0.40 -4.10 -0.06
K 3.23 -2.76 0.02
K 5.89 -1.39 0.04

Relaxed: K14
Energy released: 14.5 eV, ±2%

Heated to 2200 K, 1.5 ps at each temperature: 5 K2 and 4 K

**House of single atoms of Be and O, Be8O8**

Start (Å):
O -3.70 -0.08 0.06
Be -1.88 -0.17 -0.02
O -0.22 -0.11 -0.02
Be 1.56 0.02 -0.04
O 3.26 0.02 0.02
Be 3.64 1.23 -0.02
O 3.64 2.97 0.08
Be 3.66 4.69 -0.01
O 2.58 6.04 0.03
Be 1.44 7.15 -0.02
O 0.24 8.33 -0.02
Be -1.12 7.52 0.02
O -2.09 6.26 -0.02
Be -3.45 5.00 -0.06
O -3.56 3.43 -0.09
Be -3.60 1.71 0.10

Relaxed: Be8O8
Energy released: 1465 kJ/mol, ±2%

**Spider of single atoms of S, S39**

Start (Å):
S (2.23, -0.10, 0.04); S (1.16, 1.58, 0.00); S (-0.51, 1.89, -0.06); S (-1.69, 0.72, -0.03); S (-1.71, -0.76, -0.02); S (-0.48, -1.97, 0.05); S (1.09, -1.56, 0.01); S (3.69, 1.56, 0.90); S (5.12, 2.18, 1.68); S (6.30, 2.65, 0.09); S (7.50, 3.14, -1.27); S (1.37, 3.59, 0.93); S (2.03, 5.05, 1.51); S (2.59, 6.35, 0.13); S (3.09, 7.49, -1.25); S (-1.54, 3.65, 1.01); S (-2.22, 5.14, 1.59); S (-2.65, 6.28, 0.08); S (-3.09, 7.46, -1.26); S (-3.59, 1.46, 0.99); S (-5.13, 2.14, 1.54); S (-6.27, 2.52, 0.10); S (-7.58, 3.09, -1.29); S (-3.53, -1.48, 1.00); S (-5.14, -2.14, 1.61); S (-6.26, -2.65, 0.08); S (-7.43, -3.16, -1.38); S (-1.55, -3.70, 0.91); S (-2.03, -5.16, 1.65); S (-2.60, -6.42, 0.22); S (-2.95, -7.44, -1.41); S (1.48, -3.50, 0.88); S (2.11, -5.18, 1.67); S (2.58, -6.36, 0.12); S (3.12, -7.41, -1.47); S (3.69, -1.55, 1.02); S (5.15, -2.07, 1.47); S (6.33, -2.54, 0.06); S (7.45, -3.11, -1.34)

Relaxed: 4 S8 and S7
Energy released: 6339 kJ/mol, ±2%

Relaxed positions (Å):
S 2.20 0.18 -1.96
S 1.10 1.77 -2.62
S -0.67 1.49 -1.54
S -2.05 0.93 -2.86
S -1.72 -1.18 -3.29
S -0.35 -1.84 -2.00
S 1.49 -1.48 -2.92
S 1.97 1.33 1.14
S 2.58 1.71 2.98
S 4.59 1.03 2.98
S 4.62 -0.54 4.19
S 1.26 4.72 0.84
S 1.12 6.58 1.20
S -0.03 6.89 -1.29
S 0.18 5.02 -1.60
S -0.49 3.69 1.70
S -1.80 5.15 1.96
S -2.66 5.45 0.04
S -2.05 7.25 -0.51
S -1.73 0.55 2.95
S -3.44 1.45 2.56
S -3.29 1.94 0.48
S -5.07 1.60 -0.28
S -2.06 -1.60 2.60
S -3.87 -1.73 1.81
S -3.43 -1.30 -0.24
S -5.10 -0.51 -0.92
S -0.33 -3.95 0.67
S 0.40 -5.24 1.84
S 0.04 -7.29 0.41
S -0.30 -6.22 -1.16
S 2.46 -4.28 -0.49
S 2.67 -5.30 1.17
S 1.77 -5.82 -1.96
S 1.53 -4.89 -3.62
S 1.41 -0.81 1.22
S 1.31 -1.30 3.06
S 3.88 -2.18 2.92
S 3.99 -1.63 1.10

Heated to 2200 K, 1.5 ps at each temperature: S8, S7, S4 and 10 S2

**Spider of single atoms of Si, Si39**

Start (Å):
Si 2.42 -0.03 0.04
Si 1.50 1.83 -0.02
Si -0.52 2.08 -0.07
Si -1.99 0.86 -0.01
Si -1.89 -0.85 -0.04
Si -0.59 -2.08 0.04
Si 1.44 -1.88 -0.01
Si 4.16 1.77 1.10
Si 5.93 2.47 1.78
Si 7.19 3.14 0.09
Si 8.49 3.61 -1.56
Si 1.63 4.11 1.00
Si 2.38 5.87 1.81
Si 2.87 7.21 0.15
Si 3.59 8.65 -1.53
Si -1.77 4.15 1.03
Si -2.42 5.88 1.75
Si -3.08 7.25 0.19
Si -3.72 8.62 -1.51
Si -4.18 1.69 1.04
Si -5.96 2.41 1.83
Si -7.27 2.91 0.17
Si -8.56 3.52 -1.63
Si -4.07 -1.81 1.02
Si -5.75 -2.52 1.81
Si -7.22 -3.08 0.15
Si -8.66 -3.68 -1.60
Si -1.76 -4.06 1.11
Si -2.38 -5.90 1.80
Si -2.95 -7.20 0.15
Si -3.50 -8.66 -1.52
Si 1.71 -4.12 1.01
Si 2.50 -5.93 1.78
Si 2.94 -7.18 0.19
Si 3.58 -8.67 -1.59
Si 4.19 -1.70 1.10
Si 5.93 -2.45 1.88
Si 7.22 -2.90 0.12
Si 8.68 -3.47 -1.46

Relaxed: Si39
Energy released: 1222 kcal/mol, ±2%

**Stick-man of single atoms of Ca and F, Ca10F8**

Start (Å):
Ca (2.53, -0.08, -0.02); Ca (1.24, 2.06, -0.02); Ca (-1.18, 2.04, 0.03); Ca (-2.53, 0.00, 0.06); Ca (-1.25, -2.14, 0.02); Ca (1.24, -2.08, -0.03); F (-0.01, -7.61, 0.00); F (-0.08, -9.96, 0.09); Ca (-5.94, -4.04, -0.00); Ca (-3.42, -4.48, -0.13); Ca (3.57, -3.43, 0.02); Ca (5.80, -2.31, -0.06); F (-4.11, -16.70, -0.05); F (-2.95, -14.76, -0.01); F (-1.81, -12.73, 0.02); F (1.73, -12.89, 0.04); F (3.02, -14.65, 0.02); F (4.10, -16.56, 0.06)

Relaxed: Ca10F4 and 2 F2
Energy released: 43.0 eV, ±2%

Heated to 2200 K, 1.5 ps at each temperature: Ca8F7 and Ca2F

**Tree of single atoms of Cl and Na, Na8Cl4**

Start (Å):
Na (0.03, 0.04, -0.00); Na (0.00, 2.71, -0.12); Na (0.09, 5.37, -0.04); Na (0.09, 8.09, 0.10); Na (0.06, 10.85, -0.03); Na (0.09, 13.48, -0.13); Cl (-5.90, 5.76, 0.07); Cl (-2.92, 4.77, -0.04); Cl (3.06, 4.90, 0.01); Cl (5.73, 5.78, -0.03); Na (-3.74, 10.56, 0.06); Na (3.73, 10.60, 0.06)

Relaxed: Na8Cl4
Energy released: 14.3 eV, ±2%

Relaxed positions (Å):
Na -0.20 -0.74 0.01
Na 1.41 2.14 0.05
Na -1.36 4.25 -0.03
Na 0.55 7.22 0.14
Na -0.50 11.57 -0.07
Na 1.31 14.73 -0.25
Cl -2.06 6.74 0.00
Cl -1.21 1.67 -0.10
Cl 1.25 4.71 0.12
Cl 1.38 9.67 0.14
Na -3.08 9.11 -0.16
Na 2.80 11.84 0.05

Heated to 2200 K, 1.5 ps at each temperature: Na4Cl4, Na2 and 2 Na